**Conformers, calculated (gas phase, atoms numbered as in the SMILES, hydrogens last, ±0.1 kcal/mol)**

Cc1cc2cccc(C(C)C)c2[nH]1

conformer,shape,energy above the lowest (kcal/mol)
1,C7-C8-C9-C10 117°,0.00
2,C7-C8-C9-C10 -62°,0.05

C=C[C@@H](C)C[C@@H](C=C)c1ccncc1

conformer,shape,energy above the lowest (kcal/mol)
1,C1-C2-C3-C4 123°; C2-C3-C5-C6 68°; C3-C5-C6-C7 72°; C5-C6-C7-C8 10°; C5-C6-C9-C10 99°,0.00
2,C1-C2-C3-C4 120°; C2-C3-C5-C6 177°; C3-C5-C6-C7 177°; C5-C6-C7-C8 127°; C5-C6-C9-C10 131°,0.08
3,C1-C2-C3-C4 121°; C2-C3-C5-C6 176°; C3-C5-C6-C7 -180°; C5-C6-C7-C8 2°; C5-C6-C9-C10 115°,0.12
4,C1-C2-C3-C4 -3°; C2-C3-C5-C6 174°; C3-C5-C6-C7 177°; C5-C6-C7-C8 128°; C5-C6-C9-C10 129°,0.27
5,C1-C2-C3-C4 -122°; C2-C3-C5-C6 176°; C3-C5-C6-C7 -180°; C5-C6-C7-C8 2°; C5-C6-C9-C10 117°,0.56

C=C[C@@H](C)C[C@H](C=C)c1ccncc1

conformer,shape,energy above the lowest (kcal/mol)
1,C1-C2-C3-C4 119°; C2-C3-C5-C6 61°; C3-C5-C6-C7 -174°; C5-C6-C7-C8 -128°; C5-C6-C9-C10 52°,0.00
2,C1-C2-C3-C4 121°; C2-C3-C5-C6 175°; C3-C5-C6-C7 -59°; C5-C6-C7-C8 122°; C5-C6-C9-C10 63°,1.48
3,C1-C2-C3-C4 -3°; C2-C3-C5-C6 170°; C3-C5-C6-C7 -61°; C5-C6-C7-C8 118°; C5-C6-C9-C10 -124°,1.73
4,C1-C2-C3-C4 122°; C2-C3-C5-C6 -178°; C3-C5-C6-C7 -57°; C5-C6-C7-C8 -124°; C5-C6-C9-C10 52°,2.48
5,C1-C2-C3-C4 -120°; C2-C3-C5-C6 169°; C3-C5-C6-C7 -70°; C5-C6-C7-C8 -11°; C5-C6-C9-C10 78°,2.53

COCC[C@@H](Cl)c1ccccc1

conformer,shape,energy above the lowest (kcal/mol)
1,C1-O2-C3-C4 176°; O2-C3-C4-C5 -58°; C3-C4-C5-Cl6 179°; C4-C5-C7-C8 -68°,0.00
2,C1-O2-C3-C4 -176°; O2-C3-C4-C5 59°; C3-C4-C5-Cl6 63°; C4-C5-C7-C8 114°,0.33
3,C1-O2-C3-C4 -71°; O2-C3-C4-C5 -56°; C3-C4-C5-Cl6 175°; C4-C5-C7-C8 106°,1.47
4,C1-O2-C3-C4 179°; O2-C3-C4-C5 175°; C3-C4-C5-Cl6 64°; C4-C5-C7-C8 123°,1.89

NC[C@@H](O)[C@@H](c1cccc(C(F)F)c1)c1ccsn1

conformer,shape,energy above the lowest (kcal/mol)
1,H20-N1-C2-C3 -176°; N1-C2-C3-O4 62°; C2-C3-O4-H25 -169°; C2-C3-C5-C6 60°; C3-C5-C6-C7 -107°; hydrogen bond O4-H···N19 2.09 Å,0.00
2,H20-N1-C2-C3 -49°; N1-C2-C3-O4 58°; C2-C3-O4-H25 -171°; C2-C3-C5-C6 62°; C3-C5-C6-C7 -107°; hydrogen bond O4-H···N19 2.10 Å,0.08
3,H20-N1-C2-C3 67°; N1-C2-C3-O4 59°; C2-C3-O4-H25 -170°; C2-C3-C5-C6 63°; C3-C5-C6-C7 72°; hydrogen bond O4-H···N19 2.12 Å,0.26
4,H20-N1-C2-C3 79°; N1-C2-C3-O4 56°; C2-C3-O4-H25 -38°; C2-C3-C5-C6 -49°; C3-C5-C6-C7 96°; hydrogen bond O4-H···N1 2.16 Å,0.38
5,H20-N1-C2-C3 152°; N1-C2-C3-O4 -37°; C2-C3-O4-H25 24°; C2-C3-C5-C6 -48°; C3-C5-C6-C7 95°; hydrogen bond O4-H···N1 1.97 Å,1.09

OC[C@@H]1SC[C@@H]2CSCC[C@@]2(Br)S1

conformer,shape,energy above the lowest (kcal/mol)
1,H14-O1-C2-C3 58°; O1-C2-C3-S4 -71°,0.00
2,H14-O1-C2-C3 49°; O1-C2-C3-S4 52°,0.33
3,H14-O1-C2-C3 -64°; O1-C2-C3-S4 -178°,0.53
4,H14-O1-C2-C3 60°; O1-C2-C3-S4 -60°,0.96